Calculated positions (Å) and forces (kcal/mol/Å, ±0.2), one bond to hydrogen stretched or pressed. Atoms in the order of the SMILES, hydrogens last

molecule	bond	relaxed length (Å)	length (Å)	force on H, away from its neighbour (kcal/mol/Å)	energy above the relaxed shape (kcal/mol)
C=C[C@H]1CC[C@H](CCO)C1	C5–H17	1.094	1.313	-86.9	11.7
N[C@H](C(=O)O)C(=O)NCc1ccc([N+](=O)[O-])cc1	N1–H20	1.014	1.319	-121.5	25.3
CC/C=C\P	C1–H7	1.091	1.199	-60.5	3.6

## C=C[C@H]1CC[C@H](CCO)C1

Positions:
C1 -1.472 3.433 1.090
C2 -0.618 2.557 0.564
C3 -0.999 1.251 -0.055
C4 -0.602 1.155 -1.543
C5 -0.326 -0.327 -1.762
C6 0.446 -0.713 -0.500
C7 0.571 -2.211 -0.277
C8 1.329 -2.569 0.984
O9 2.646 -2.040 0.869
C10 -0.304 0.033 0.615
H11 -2.537 3.237 1.102
H12 -1.132 4.362 1.523
H13 0.445 2.781 0.570
H14 -2.082 1.138 0.029
H15 -1.368 1.569 -2.198
H16 0.316 1.722 -1.712
H17 -1.454 -0.998 -1.810
H18 0.229 -0.536 -2.676
H19 1.452 -0.294 -0.581
H20 1.077 -2.671 -1.129
H21 -0.429 -2.652 -0.214
H22 0.824 -2.147 1.858
H23 1.363 -3.655 1.102
H24 3.131 -2.263 1.663
H25 -1.057 -0.620 1.064
H26 0.365 0.345 1.418

Forces:
C1 -1.1 0.2 0.4
C2 0.8 -0.9 -0.6
C3 0.2 0.4 0.0
C4 -5.6 -2.6 0.3
C5 -61.2 -36.2 -0.3
C6 -7.0 -2.4 -0.2
C7 0.6 -0.8 0.8
C8 0.1 0.0 -0.7
O9 -0.1 0.2 -0.3
C10 0.7 0.2 0.3
H11 0.2 0.0 -0.1
H12 0.1 0.3 0.0
H13 0.1 0.2 0.0
H14 -0.1 -0.2 -0.3
H15 0.5 0.0 0.2
H16 1.1 -0.7 -0.3
H17 74.7 44.2 3.1
H18 -4.5 -2.6 -0.8
H19 0.4 0.4 -1.4
H20 -0.2 0.0 0.1
H21 0.1 0.6 -0.2
H22 -0.1 0.0 0.1
H23 -0.1 0.1 -0.1
H24 0.4 -0.1 0.4
H25 0.1 -0.2 -0.3
H26 -0.2 0.0 -0.3

## N[C@H](C(=O)O)C(=O)NCc1ccc([N+](=O)[O-])cc1

Positions:
N1 1.637 0.561 -3.088
C2 0.215 0.290 -3.080
C3 -0.490 0.975 -4.264
O4 0.139 1.459 -5.165
O5 -1.814 0.959 -4.231
C6 -0.464 0.691 -1.770
O7 -1.679 0.531 -1.627
N8 0.345 1.199 -0.844
C9 -0.135 1.613 0.463
C10 -0.093 0.490 1.468
C11 -1.100 -0.478 1.470
C12 -1.060 -1.533 2.371
C13 -0.001 -1.600 3.264
N14 0.047 -2.713 4.223
O15 0.991 -2.751 4.998
O16 -0.859 -3.532 4.184
C17 1.010 -0.655 3.290
C18 0.954 0.394 2.381
H19 2.167 -0.292 -3.184
H20 1.901 1.301 -4.148
H21 -0.004 -0.777 -3.190
H22 -2.095 0.670 -3.334
H23 1.319 1.253 -1.110
H24 -1.157 1.964 0.335
H25 0.480 2.445 0.798
H26 -1.910 -0.401 0.757
H27 -1.828 -2.290 2.394
H28 1.811 -0.748 4.006
H29 1.733 1.146 2.388

Forces:
N1 23.8 66.7 -76.0
C2 5.9 2.6 -6.1
C3 -2.0 -1.0 1.8
O4 -0.4 2.4 -2.9
O5 1.2 0.6 -1.5
C6 2.4 1.6 0.3
O7 -1.5 -0.3 -0.3
N8 -0.9 -0.3 0.1
C9 0.1 -0.4 -0.8
C10 -1.0 0.2 -0.4
C11 0.6 -0.2 0.3
C12 -0.7 0.2 -0.6
C13 0.2 -0.3 0.4
N14 0.3 0.3 0.0
O15 -0.4 0.0 -0.3
O16 0.1 0.0 0.0
C17 0.0 0.0 -0.1
C18 1.2 0.2 0.8
H19 1.6 1.1 -6.9
H20 -30.8 -73.1 92.5
H21 -0.1 0.0 -0.7
H22 0.2 -0.3 0.6
H23 0.5 0.1 -0.8
H24 -0.1 0.1 0.3
H25 0.2 0.3 0.3
H26 -0.2 -0.1 -0.1
H27 0.2 0.0 0.0
H28 0.1 0.1 0.1
H29 -0.5 -0.4 -0.1

## CC/C=C\P

Positions:
C1 -0.886 -0.563 1.580
C2 0.474 -0.367 0.913
C3 0.528 0.905 0.127
C4 0.533 0.995 -1.207
P5 0.613 -0.418 -2.356
H6 -1.674 -0.641 0.831
H7 -1.148 0.366 2.291
H8 -0.900 -1.466 2.188
H9 1.252 -0.347 1.678
H10 0.695 -1.220 0.267
H11 0.530 1.824 0.704
H12 0.576 1.975 -1.665
H13 -0.114 0.187 -3.404
H14 -0.502 -1.146 -1.881

Forces:
C1 -10.9 41.8 31.9
C2 -0.6 1.9 1.2
C3 0.1 -0.4 -0.3
C4 0.2 -0.6 -0.2
P5 -0.5 0.2 0.0
H6 -0.5 2.1 1.2
H7 12.9 -47.0 -35.9
H8 -0.4 1.7 1.4
H9 0.0 0.0 0.1
H10 -0.6 0.0 0.3
H11 -0.1 0.2 0.3
H12 0.0 0.3 -0.1
H13 0.1 -0.2 0.2
H14 0.2 0.1 -0.1